**Electron affinities of radicals, computed (isolated molecules, 298.15 K, from a machine-learned potential, ±0.6 kcal/mol)**

| radical | anion | electron affinity (kcal/mol) |
| --- | --- | --- |
| COC1CCC(C[NH])CC1 | COC1CCC(C[NH-])CC1 | 19.6 |
| [NH]C1CCCC(C(=O)O)C1 | [NH-]C1CCCC(C(=O)O)C1 | 27.1 |
| NC1CCC[C](C(=O)O)C1 | NC1CCC[C-](C(=O)O)C1 | 38.9 |
| [CH2]C(=O)NCOC(=O)CC(C)(C)C | [CH2-]C(=O)NCOC(=O)CC(C)(C)C | 45.3 |
| [CH2]C(=O)NC1COC(NC(C)=O)C1 | [CH2-]C(=O)NC1COC(NC(C)=O)C1 | 48.6 |
| CC(=O)[CH]CC(C=O)CC(C)=O | CC(=O)[CH-]CC(C=O)CC(C)=O | 52.1 |
| CC(=O)NCOC(=O)[CH]C(C)(C)C | CC(=O)NCOC(=O)[CH-]C(C)(C)C | 52.2 |
| [CH2]C(=O)CCC(C=O)CC(C)=O | [CH2-]C(=O)CCC(C=O)CC(C)=O | 52.3 |
| CC(=O)CC[C](C=O)CC(C)=O | CC(=O)CC[C-](C=O)CC(C)=O | 52.4 |
| [CH2]C(=O)NC1CC(NC(C)=O)CO1 | [CH2-]C(=O)NC1CC(NC(C)=O)CO1 | 53.0 |
| [CH2]C(=O)CC(C=O)CCC(C)=O | [CH2-]C(=O)CC(C=O)CCC(C)=O | 55.6 |
| CC(=O)[CH]C(C=O)CCC(C)=O | CC(=O)[CH-]C(C=O)CCC(C)=O | 56.0 |
| [O]C(O)CCCl | [O-]C(O)CCCl | 63.1 |
| O=C(NC[S])NCc1ccccc1 | O=C(NC[S-])NCc1ccccc1 | 64.1 |
| O=C([N]CS)NCc1ccccc1 | O=C([N-]CS)NCc1ccccc1 | 65.7 |
| O=C([N]Cc1ccccc1)NCS | O=C([N-]Cc1ccccc1)NCS | 67.6 |
| CC(=O)[N]COC(=O)CC(C)(C)C | CC(=O)[N-]COC(=O)CC(C)(C)C | 74.2 |
| CC(=O)[N]C1CC(NC(C)=O)CO1 | CC(=O)[N-]C1CC(NC(C)=O)CO1 | 75.3 |
| CC(=O)[N]C1COC(NC(C)=O)C1 | CC(=O)[N-]C1COC(NC(C)=O)C1 | 75.6 |
| NC1CCCC(C([O])=O)C1 | NC1CCCC(C(=O)[O-])C1 | 80.7 |
| COC(=O)c1ccc(C([O])=O)nn1 | COC(=O)c1ccc(C(=O)[O-])nn1 | 92.2 |